**Reaction thermochemistry (calculated, gas phase, 298.15 K, from a machine-learned potential, ±0.6 kcal/mol)**

reaction	type	heat of reaction (kcal/mol)	Gibbs energy of reaction (kcal/mol)
C1NCC2OCOC2N1 + ClCl (chlorine) = ClC12CNCNC1OCO2 + Cl (hydrogen chloride)	chlorination of a saturated carbon	-34.6	-33.4
C1NCC2OCOC2N1 + ClCl (chlorine) = ClC1NCNC2OCOC12 + Cl (hydrogen chloride)	chlorination of a saturated carbon	-30.8	-29.5